One bond to hydrogen stretched or pressed, calculated positions (Å) and forces (kcal/mol/Å, ±0.2). Atoms in the order of the SMILES, hydrogens last

| molecule | bond | relaxed length (Å) | length (Å) | force on H, away from its neighbour (kcal/mol/Å) | energy above the relaxed shape (kcal/mol) |
| --- | --- | --- | --- | --- | --- |
| O=C(NCCl)N[C@@H]1CO1 | C4–H12 | 1.083 | 1.191 | -64.2 | 3.9 |

**O=C(NCCl)N[C@@H]1CO1**

Positions:
O1 -1.079 2.058 0.603
C2 -0.564 0.999 0.318
N3 -1.042 0.152 -0.664
C4 -2.064 0.632 -1.521
Cl5 -1.427 1.605 -2.904
N6 0.559 0.516 0.959
C7 0.890 -0.859 0.976
C8 2.295 -1.248 0.971
O9 1.498 -1.368 -0.210
H10 -0.377 -0.490 -1.067
H11 -2.604 -0.193 -1.969
H12 -2.784 1.355 -0.907
H13 0.857 1.088 1.731
H14 0.147 -1.534 1.386
H15 3.042 -0.467 0.932
H16 2.589 -2.186 1.421

Forces:
O1 1.0 -0.5 0.4
C2 -0.7 1.2 0.6
N3 -2.5 2.3 0.2
C4 -35.8 36.3 29.3
Cl5 -0.4 -0.3 1.2
N6 0.4 0.3 0.6
C7 0.3 0.3 0.0
C8 -0.1 -0.2 0.1
O9 -0.2 -0.1 0.0
H10 0.2 -0.3 -0.5
H11 -0.9 1.1 0.8
H12 39.0 -39.6 -32.1
H13 -0.2 -0.3 -0.5
H14 -0.2 -0.2 0.1
H15 0.0 0.1 0.0
H16 0.1 0.1 -0.1